Enthalpies of isomers, computed (isolated molecules, 298.15 K, machine-learned potential, ±0.015 eV)

**C3H9NO3S**

isomer: relative enthalpy (eV)
COCCS(N)(=O)=O: 0.232
CS(=O)(=O)COCN: 0.463
CS(=O)(=O)OCCN: 0.000
CS(=O)(=O)CNCO: 0.195

**C12H14F4N2O2**

CC(=O)N[C@@]1(C#N)[C@@H](C(F)(F)F)C[C@H](OCF)[C@@H]2C[C@@H]21: 0.000
CC(=O)N[C@@]1(C#N)[C@@H](C(F)(F)F)C[C@@H](OCF)[C@@H]2C[C@@H]21: 0.095
CC(=O)N[C@@]1(C#N)[C@@H](C(F)(F)F)C[C@@H](OCF)[C@H]2C[C@@H]21: 1.164
CC(=O)N[C@@]1(C#N)[C@@H]2C[C@@H]2[C@@H](OCF)C[C@@H]1C(F)(F)F: 0.000